**Conformers, computed (gas phase, atoms numbered as in the SMILES, hydrogens last, ±0.4 kJ/mol)**

**CO[C@@H]1CC[C@@H](N(C)c2ccc3ccccc3c2)C1**

conformer  shape                                                    ΔE (kJ/mol)
1          C1-O2-C3-C4 -173°; C5-C6-N7-C8 -53°; C6-N7-C9-C10 -164°  0.00
2          C1-O2-C3-C4 -172°; C5-C6-N7-C8 55°; C6-N7-C9-C10 -178°   1.05
3          C1-O2-C3-C4 -175°; C5-C6-N7-C8 60°; C6-N7-C9-C10 -49°    1.82
4          C1-O2-C3-C4 -172°; C5-C6-N7-C8 63°; C6-N7-C9-C10 -175°   2.77
5          C1-O2-C3-C4 -77°; C5-C6-N7-C8 61°; C6-N7-C9-C10 -178°    2.96

**CC(=O)NC[C@@H](C#N)c1ccc(C)cc1**

conformer  shape                                                                     ΔE (kJ/mol)
1          C1-C2-N4-C5 -175°; C2-N4-C5-C6 74°; N4-C5-C6-C7 60°; C5-C6-C9-C10 79°     0.00
2          C1-C2-N4-C5 -174°; C2-N4-C5-C6 74°; N4-C5-C6-C7 60°; C5-C6-C9-C10 80°     0.69
3          C1-C2-N4-C5 173°; C2-N4-C5-C6 -67°; N4-C5-C6-C7 -176°; C5-C6-C9-C10 98°   3.65
4          C1-C2-N4-C5 172°; C2-N4-C5-C6 -101°; N4-C5-C6-C7 -62°; C5-C6-C9-C10 -97°  5.66

**FC(F)(F)c1ccc([C@H]2C=C[C@@H](CCl)C=C2)cc1**

conformer  shape                                                      ΔE (kJ/mol)
1          F1-C2-C5-C6 105°; C7-C8-C9-C10 119°; C11-C12-C13-Cl14 63°  0.00
2          F1-C2-C5-C6 150°; C7-C8-C9-C10 118°; C11-C12-C13-Cl14 64°  0.03